## Electron affinities of radicals, calculated (gas phase, 298.15 K, machine-learned potential, ±2 kJ/mol)

radical,anion,electron affinity (kJ/mol)
COC(=O)[C]1CC(C#N)CO1,COC(=O)[C-]1CC(C#N)CO1,149.7
COC(=O)C1C[C](C#N)CO1,COC(=O)C1C[C-](C#N)CO1,174.6